Reaction thermochemistry, computed (isolated molecules, 298.15 K, ±3 kJ/mol)

reaction	type	heat of reaction (kJ/mol)
O=C(NC1CC1Sc1ccsc1)c1ccnnc1 + ClCl (chlorine) -> O=C(NC1CC1(Cl)Sc1ccsc1)c1ccnnc1 + Cl (hydrogen chloride)	chlorination of a saturated carbon	-112.4
O=C(NC1CC1Sc1ccsc1)c1ccnnc1 + O[N+](=O)[O-] (nitric acid) -> O=C(NC1CC1Sc1cscc1[N+](=O)[O-])c1ccnnc1 + O (water)	nitration of the aromatic ring with nitric acid	-106.3
O=C(NC1CC1Sc1ccsc1)c1ccnnc1 + ClCl (chlorine) -> O=C(NC1(Cl)CC1Sc1ccsc1)c1ccnnc1 + Cl (hydrogen chloride)	chlorination of a saturated carbon	-102.0
O=C(NC1CC1Sc1ccsc1)c1ccnnc1 + [H][H] (hydrogen) -> CC(CSc1ccsc1)NC(=O)c1ccnnc1	opening of the three-membered ring with hydrogen	-164.0
O=C(NC1CC1Sc1ccsc1)c1ccnnc1 + OO (hydrogen peroxide) -> O=C(NC1CC1S(=O)c1ccsc1)c1ccnnc1 + O (water)	oxidation of the sulfur atom with hydrogen peroxide	-213.2
O=C(NC1CC1Sc1ccsc1)c1ccnnc1 + ClCl (chlorine) -> O=C(NC1CC1Sc1csc(Cl)c1)c1ccnnc1 + Cl (hydrogen chloride)	chlorination of the aromatic ring	-105.0
O=C(NC1CC1Sc1ccsc1)c1ccnnc1 + C (methane) -> Cc1ccnnc1 + O=CNC1CC1Sc1ccsc1	exchange of groups with methane	32.5
O=C(NC1CC1Sc1ccsc1)c1ccnnc1 + ClCl (chlorine) -> O=C(NC1CC1Sc1ccsc1)c1cnnc(Cl)c1 + Cl (hydrogen chloride)	chlorination of the aromatic ring	-109.9
C=CCCC(=O)CC(C)C + C=CC=C (1,3-butadiene) -> CC(C)CC(=O)CCC1CC=CCC1	Diels-Alder reaction with 1,3-butadiene	-164.7
C=CCCC(=O)CC(C)C + Br (hydrogen bromide) -> CC(C)CC(=O)CCCCBr	addition of hydrogen bromide to the C=C bond	-73.7
C=CCCC(=O)CC(C)C + Br (hydrogen bromide) -> CC(C)CC(=O)CCC(C)Br	addition of hydrogen bromide to the C=C bond	-88.2
C=CCCC(=O)CC(C)C + O (water) -> CC(C)CC(=O)CCC(C)O	addition of water to the C=C bond	-56.5
C=CCCC(=O)CC(C)C + CN (methylamine) -> C=CCCC(CC(C)C)=NC + O (water)	imine formation with methylamine	7.0
C=CCCC(=O)CC(C)C + C#N (hydrogen cyanide) -> C=CCCC(O)(C#N)CC(C)C	addition of hydrogen cyanide to the carbonyl group	-44.7
C=CCCC(=O)CC(C)C + Cl (hydrogen chloride) -> CC(C)CC(=O)CCCCCl	addition of hydrogen chloride to the C=C bond	-62.5
C=CCCC(=O)CC(C)C + [H][H] (hydrogen) -> C=CCCC(O)CC(C)C	hydrogenation of the C=O bond	-51.9
NC(=O)C1CCC=CC1C(F)F + Br (hydrogen bromide) -> NC(=O)C1CCCC(Br)C1C(F)F	addition of hydrogen bromide to the C=C bond	-65.5
NC(=O)C1CCC=CC1C(F)F + Cl (hydrogen chloride) -> NC(=O)C1CCCC(Cl)C1C(F)F	addition of hydrogen chloride to the C=C bond	-61.1
NC(=O)C1CCC=CC1C(F)F + [H][H] (hydrogen) -> NC(=O)C1CCCCC1C(F)F	hydrogenation of the C=C bond	-121.6
NC(=O)C1CCC=CC1C(F)F + ClCl (chlorine) -> NC(=O)C1C(Cl)CC=CC1C(F)F + Cl (hydrogen chloride)	chlorination of a saturated carbon	-125.6
NC(=O)C1CCC=CC1C(F)F + ClCl (chlorine) -> NC(=O)C1(Cl)CCC=CC1C(F)F + Cl (hydrogen chloride)	chlorination of a saturated carbon	-125.4
NC(=O)C1CCC=CC1C(F)F + O (water) -> NC(=O)C1CCC(O)CC1C(F)F	addition of water to the C=C bond	-41.2
NC(=O)C1CCC=CC1C(F)F + O (water) -> NC(=O)C1CCCC(O)C1C(F)F	addition of water to the C=C bond	-42.9
NC(=O)C1CCC=CC1C(F)F + C (methane) -> CC1CCC=CC1C(F)F + NC=O (formamide)	exchange of groups with methane	38.1
COc1ccc(C[N+](=O)[O-])cc1 + O[N+](=O)[O-] (nitric acid) -> COc1ccc(C[N+](=O)[O-])c([N+](=O)[O-])c1 + O (water)	nitration of the aromatic ring with nitric acid	-113.8
COc1ccc(C[N+](=O)[O-])cc1 + 3 [H][H] (hydrogen) -> COc1ccc(CN)cc1 + 2 O (water)	reduction of the nitro group with hydrogen	-430.1
COc1ccc(C[N+](=O)[O-])cc1 + ClCl (chlorine) -> O=[N+]([O-])Cc1ccc(OCCl)cc1 + Cl (hydrogen chloride)	chlorination of a saturated carbon	-124.6
COc1ccc(C[N+](=O)[O-])cc1 + C (methane) -> COc1ccc(C)cc1 + C[N+](=O)[O-] (nitromethane)	exchange of groups with methane	16.7
COc1ccc(C[N+](=O)[O-])cc1 + ClCl (chlorine) -> COc1ccc(C[N+](=O)[O-])cc1Cl + Cl (hydrogen chloride)	chlorination of the aromatic ring	-113.1
COc1ccc(C[N+](=O)[O-])cc1 + ClCl (chlorine) -> COc1ccc(C[N+](=O)[O-])c(Cl)c1 + Cl (hydrogen chloride)	chlorination of the aromatic ring	-117.8
COc1ccc(C[N+](=O)[O-])cc1 + O[N+](=O)[O-] (nitric acid) -> COc1ccc(C[N+](=O)[O-])cc1[N+](=O)[O-] + O (water)	nitration of the aromatic ring with nitric acid	-97.5
COc1ccc(C[N+](=O)[O-])cc1 + ClCl (chlorine) -> COc1ccc(C(Cl)[N+](=O)[O-])cc1 + Cl (hydrogen chloride)	chlorination of a saturated carbon	-102.8